# Tautomers, computed (gas phase, 298.15 K, ±2 kJ/mol)

tautomer A: tautomer B; ΔH (A to B) (kJ/mol); ΔG (A to B) (kJ/mol)
- C=C(O)Oc1ccc(OS(=O)(=O)O)o1: CC(=O)Oc1ccc(OS(=O)(=O)O)o1; -113; -114
- CC(=O)OC1=CCC(=S)O1: CC(=O)Oc1ccc(S)o1; -15; -16
- C=C(O)OC1=CCC(=S)O1: CC(=O)Oc1ccc(S)o1; -124; -127
- C=C(O)Oc1ccc(S)o1: CC(=O)Oc1ccc(S)o1; -104; -105
- C=C(O)Oc1ccc([N+](=O)[O-])o1: CC(=O)Oc1ccc([N+](=O)[O-])o1; -109; -111
- C=C(O)Oc1ccco1: CC(=O)Oc1ccco1; -103; -104
- C=C(O)C1C=CC(=CC#N)O1: CC(=O)c1ccc(CC#N)o1; -90; -94
- CC(O)=c1ccc(=CC#N)o1: CC(=O)c1ccc(CC#N)o1; -47; -50
- CC(=O)C1C=CC(=CC#N)O1: CC(=O)c1ccc(CC#N)o1; -43; -44
- C=C(O)c1ccc(CC#N)o1: CC(=O)c1ccc(CC#N)o1; -46; -48
- C=C(O)c1ccc(CF)o1: CC(=O)c1ccc(CF)o1; -52; -55